Vibrations, calculated (isolated molecules, harmonic)

C#CCC[C@H](Br)P(C)C, C7H12BrP

Harmonic vibrations (cm^-1): 35, 53, 86, 147, 165, 169, 196, 204, 236, 248, 304, 332, 349, 368, 544, 559, 642, 655, 685, 736, 760, 820, 836, 880, 885, 914, 971, 1009, 1032, 1103, 1170, 1199, 1232, 1307, 1317, 1331, 1365, 1386, 1463, 1468, 1474, 1478, 1481, 1483, 2175, 3033, 3034, 3036, 3055, 3083, 3095, 3101, 3124, 3125, 3129, 3130, 3464
Zero-point energy: 106.7 kcal/mol
Entropy at 298.15 K (vibrations below 60 cm^-1 counted as 60): 460.7 J/(mol K)
Rotational constants (GHz): 1.182, 0.664, 0.541

c1ccc([C@H]2CCC[C@H](C3CC3)C2)cc1, C15H20

Harmonic vibrations (cm^-1): 31, 51, 79, 91, 123, 173, 245, 268, 271, 284, 304, 375, 410, 444, 477, 500, 541, 587, 628, 659, 711, 756, 771, 791, 814, 831, 855, 857, 877, 901, 912, 917, 934, 955, 981, 986, 1003, 1007, 1019, 1046, 1050, 1060, 1072, 1074, 1087, 1097, 1114, 1140, 1162, 1171, 1187, 1200, 1202, 1218, 1229, 1236, 1274, 1296, 1303, 1319, 1331, 1338, 1350, 1366, 1373, 1380, 1388, 1406, 1443, 1473, 1481, 1485, 1489, 1496, 1505, 1518, 1533, 1631, 1653, 3005, 3015, 3017, 3024, 3029, 3030, 3070, 3070, 3073, 3080, 3138, 3143, 3163, 3167, 3172, 3185, 3193, 3206, 3224, 3237
Zero-point energy: 197.0 kcal/mol
Entropy at 298.15 K (vibrations below 60 cm^-1 counted as 60): 477.8 J/(mol K)
Rotational constants (GHz): 1.253, 0.318, 0.285

c1ccc([C@H]2CCC[C@@H](C3CC3)C2)cc1, C15H20

Harmonic vibrations (cm^-1): 32, 58, 69, 108, 118, 161, 230, 248, 269, 286, 324, 391, 411, 431, 465, 497, 500, 547, 627, 629, 712, 770, 778, 794, 823, 832, 858, 867, 876, 890, 916, 924, 939, 970, 977, 986, 1001, 1003, 1019, 1047, 1051, 1059, 1072, 1090, 1095, 1120, 1135, 1138, 1159, 1169, 1177, 1200, 1202, 1224, 1230, 1241, 1271, 1286, 1301, 1307, 1324, 1343, 1353, 1364, 1377, 1380, 1385, 1404, 1436, 1473, 1484, 1486, 1488, 1494, 1504, 1518, 1533, 1631, 1653, 2982, 3002, 3008, 3014, 3018, 3023, 3068, 3070, 3073, 3078, 3138, 3138, 3144, 3168, 3171, 3184, 3193, 3206, 3224, 3237
Zero-point energy: 196.8 kcal/mol
Entropy at 298.15 K (vibrations below 60 cm^-1 counted as 60): 480.4 J/(mol K)
Rotational constants (GHz): 1.220, 0.299, 0.269

N#Cc1cscc1C1CC1, C8H7NS

Harmonic vibrations (cm^-1): 28, 110, 131, 151, 206, 334, 401, 436, 473, 520, 553, 590, 685, 736, 748, 799, 818, 840, 874, 892, 912, 945, 1054, 1064, 1084, 1130, 1138, 1186, 1199, 1207, 1235, 1362, 1425, 1473, 1492, 1521, 1584, 2280, 3150, 3155, 3164, 3238, 3250, 3252, 3258
Zero-point energy: 80.2 kcal/mol
Entropy at 298.15 K (vibrations below 60 cm^-1 counted as 60): 394.8 J/(mol K)
Rotational constants (GHz): 1.479, 1.087, 0.655

C/C=N/C(=O)CN, C4H8N2O

Harmonic vibrations (cm^-1): 66, 103, 154, 185, 187, 216, 307, 385, 492, 587, 677, 845, 854, 912, 950, 1029, 1104, 1116, 1165, 1176, 1242, 1261, 1388, 1416, 1443, 1479, 1487, 1494, 1643, 1712, 1771, 2995, 3044, 3061, 3062, 3110, 3161, 3517, 3615
Zero-point energy: 77.8 kcal/mol
Entropy at 298.15 K (vibrations below 60 cm^-1 counted as 60): 373.1 J/(mol K)
Rotational constants (GHz): 8.032, 1.294, 1.170

C=CC/N=C/CSC, C6H11NS

Harmonic vibrations (cm^-1): 38, 54, 85, 108, 150, 178, 242, 289, 360, 394, 449, 524, 657, 709, 758, 869, 930, 941, 947, 978, 986, 1013, 1025, 1060, 1091, 1170, 1223, 1250, 1256, 1314, 1347, 1362, 1391, 1457, 1463, 1473, 1490, 1493, 1695, 1716, 2990, 3021, 3047, 3061, 3065, 3131, 3138, 3144, 3150, 3168, 3237
Zero-point energy: 100.2 kcal/mol
Entropy at 298.15 K (vibrations below 60 cm^-1 counted as 60): 418.9 J/(mol K)
Rotational constants (GHz): 2.946, 0.828, 0.707